Bond strengths (computed, gas phase, 298.15 K, machine-learned potential, ±0.02 eV)

C#Cc1coc(C(F)(F)F)n1

| bond | radicals formed | bond dissociation enthalpy (eV) |
| --- | --- | --- |
| C-C | [C]#C + FC(F)(F)c1n[c]co1 | 6.286 |
| C-H | [C]#Cc1coc(C(F)(F)F)n1 + hydrogen atom ([H]) | 5.766 |
| C-H | C#Cc1[c]oc(C(F)(F)F)n1 + hydrogen atom ([H]) | 5.324 |
| C-F | C#Cc1coc([C](F)F)n1 + fluorine atom ([F]) | 5.118 |
| C-C | C#Cc1co[c]n1 + F[C](F)F | 4.797 |

C#Cc1coc(C=O)n1

| bond | radicals formed | bond dissociation enthalpy (eV) |
| --- | --- | --- |
| C-C | [C]#C + O=Cc1n[c]co1 | 6.273 |
| C-H | [C]#Cc1coc(C=O)n1 + hydrogen atom ([H]) | 5.724 |
| C-H | C#Cc1[c]oc(C=O)n1 + hydrogen atom ([H]) | 5.296 |
| C-C | C#Cc1co[c]n1 + formyl radical ([CH]=O) | 4.438 |
| C-H | C#Cc1coc([C]=O)n1 + hydrogen atom ([H]) | 4.052 |

C#Cc1coc(CN)n1

| bond | radicals formed | bond dissociation enthalpy (eV) |
| --- | --- | --- |
| C-C | [C]#C + NCc1n[c]co1 | 6.286 |
| C-H | [C]#Cc1coc(CN)n1 + hydrogen atom ([H]) | 5.645 |
| C-H | C#Cc1[c]oc(CN)n1 + hydrogen atom ([H]) | 5.277 |
| C-C | C#Cc1co[c]n1 + [CH2]N | 4.585 |
| N-H | C#Cc1coc(C[NH])n1 + hydrogen atom ([H]) | 4.386 |
| C-H | C#Cc1coc([CH]N)n1 + hydrogen atom ([H]) | 3.429 |
| C-N | C#Cc1coc([CH2])n1 + amino radical ([NH2]) | 3.209 |

C#Cc1coc(CO)n1

| bond | radicals formed | bond dissociation enthalpy (eV) |
| --- | --- | --- |
| C-C | [C]#C + OCc1n[c]co1 | 6.296 |
| C-H | [C]#Cc1coc(CO)n1 + hydrogen atom ([H]) | 5.678 |
| C-H | C#Cc1[c]oc(CO)n1 + hydrogen atom ([H]) | 5.307 |
| C-C | C#Cc1co[c]n1 + [CH2]O | 4.716 |
| O-H | C#Cc1coc(C[O])n1 + hydrogen atom ([H]) | 4.674 |
| C-H | C#Cc1coc([CH]O)n1 + hydrogen atom ([H]) | 3.541 |
| C-O | C#Cc1coc([CH2])n1 + hydroxyl radical ([OH]) | 3.525 |

C#Cc1coc(Cc2ccccc2)n1

| bond | radicals formed | bond dissociation enthalpy (eV) |
| --- | --- | --- |
| C-C | [C]#C + [c]1coc(Cc2ccccc2)n1 | 6.290 |
| C-H | [C]#Cc1coc(Cc2ccccc2)n1 + hydrogen atom ([H]) | 5.636 |
| C-H | C#Cc1[c]oc(Cc2ccccc2)n1 + hydrogen atom ([H]) | 5.283 |
| C-H | C#Cc1coc(Cc2cc[c]cc2)n1 + hydrogen atom ([H]) | 4.898 |
| C-H | C#Cc1coc(Cc2[c]cccc2)n1 + hydrogen atom ([H]) | 4.892 |
| C-H | C#Cc1coc(Cc2c[c]ccc2)n1 + hydrogen atom ([H]) | 4.887 |
| C-C | C#Cc1co[c]n1 + benzyl radical ([CH2]c1ccccc1) | 4.369 |
| C-C | C#Cc1coc([CH2])n1 + phenyl radical ([c]1ccccc1) | 3.944 |
| C-H | C#Cc1coc([CH]c2ccccc2)n1 + hydrogen atom ([H]) | 3.475 |

C#Cc1coc(N(C)C)n1

| bond | radicals formed | bond dissociation enthalpy (eV) |
| --- | --- | --- |
| C-C | [C]#C + CN(C)c1n[c]co1 | 6.283 |
| C-H | [C]#Cc1coc(N(C)C)n1 + hydrogen atom ([H]) | 5.517 |
| C-H | C#Cc1[c]oc(N(C)C)n1 + hydrogen atom ([H]) | 5.294 |
| C-N | C#Cc1co[c]n1 + C[N]C | 4.717 |
| C-H | C#Cc1coc(N([CH2])C)n1 + hydrogen atom ([H]) | 4.012 |
| C-N | C#Cc1coc([N]C)n1 + methyl radical ([CH3]) | 3.073 |

C#Cc1coc([N+](=O)[O-])n1

| bond | radicals formed | bond dissociation enthalpy (eV) |
| --- | --- | --- |
| C-C | [C]#C + O=[N+]([O-])c1n[c]co1 | 6.279 |
| C-H | [C]#Cc1coc([N+](=O)[O-])n1 + hydrogen atom ([H]) | 5.761 |
| C-H | C#Cc1[c]oc([N+](=O)[O-])n1 + hydrogen atom ([H]) | 5.330 |
| C-N | C#Cc1co[c]n1 + O=[N+][O-] | 2.935 |

C#Cc1cocn1

| bond | radicals formed | bond dissociation enthalpy (eV) |
| --- | --- | --- |
| C-C | [C]#C + [c]1cocn1 | 6.278 |
| C-H | [C]#Cc1cocn1 + hydrogen atom ([H]) | 5.681 |
| C-H | C#Cc1[c]ocn1 + hydrogen atom ([H]) | 5.300 |
| C-H | C#Cc1co[c]n1 + hydrogen atom ([H]) | 5.170 |